**Calculated isomers (gas phase, 298.15 K)**

**C8H12NO4P (±0.6 kcal/mol)**

{"isomer": "CC(C)c1cccnc1OP(=O)(O)O", "enthalpy_above_the_lowest_of_these_kcal_per_mol": 0.0}
{"isomer": "COP(=O)(OC)OCc1ccncc1", "enthalpy_above_the_lowest_of_these_kcal_per_mol": 37.5}
{"isomer": "CN(C)c1cccc(OP(=O)(O)O)c1", "enthalpy_above_the_lowest_of_these_kcal_per_mol": 18.6}
{"isomer": "COP(=O)(OC)c1ncccc1CO", "enthalpy_above_the_lowest_of_these_kcal_per_mol": 53.4}
{"isomer": "CC(=O)O[C@H]1C(=O)NC(=O)[C@H]1P(C)C", "enthalpy_above_the_lowest_of_these_kcal_per_mol": 68.2}
{"isomer": "COc1cccnc1P(=O)(OC)OC", "enthalpy_above_the_lowest_of_these_kcal_per_mol": 65.6}

**C9H13ClN2 (±0.5 kcal/mol)**

{"isomer": "CN(C)CNc1cccc(Cl)c1", "enthalpy_above_the_lowest_of_these_kcal_per_mol": 19.1}
{"isomer": "NC[C@H](CCl)c1ccc(N)cc1", "enthalpy_above_the_lowest_of_these_kcal_per_mol": 3.0}
{"isomer": "NC[C@H](Cl)CCc1ccncc1", "enthalpy_above_the_lowest_of_these_kcal_per_mol": 6.9}
{"isomer": "CN(C)c1cccc(NCCl)c1", "enthalpy_above_the_lowest_of_these_kcal_per_mol": 16.3}
{"isomer": "Cc1cc(C(C)(C)CCl)cnn1", "enthalpy_above_the_lowest_of_these_kcal_per_mol": 24.6}
{"isomer": "NC[C@H](Cl)Cc1ccc(N)cc1", "enthalpy_above_the_lowest_of_these_kcal_per_mol": 0.3}
{"isomer": "NC[C@H](N)Cc1ccc(Cl)cc1", "enthalpy_above_the_lowest_of_these_kcal_per_mol": 5.8}
{"isomer": "Nc1ccc(C[C@H](N)CCl)cc1", "enthalpy_above_the_lowest_of_these_kcal_per_mol": 0.0}
{"isomer": "NC[C@H](CCl)Cc1ccncc1", "enthalpy_above_the_lowest_of_these_kcal_per_mol": 8.5}
{"isomer": "NCC[C@H](N)c1ccc(Cl)cc1", "enthalpy_above_the_lowest_of_these_kcal_per_mol": 7.4}

**C5H11N (±0.16 kcal/mol)**

{"isomer": "CC(C)/C=C\\N", "enthalpy_above_the_lowest_of_these_kcal_per_mol": 0.2}
{"isomer": "CC(C)/C=C/N", "enthalpy_above_the_lowest_of_these_kcal_per_mol": 0.0}

**C8H9ClO2S (±0.5 kcal/mol)**

{"isomer": "CC(=O)OC[C@H](Cl)c1cccs1", "enthalpy_above_the_lowest_of_these_kcal_per_mol": 0.0}
{"isomer": "COC(=O)[C@H](Cl)Cc1cccs1", "enthalpy_above_the_lowest_of_these_kcal_per_mol": 4.1}